Geometry and vibrations (computed, gas phase, Å, at the energy minimum):

CC[C@@H]1CC[C@](N)(C(C)C)[C@@]2(OC)CCC[C@@H]2N1, C15H30N2O

Vibrational wavenumbers, cm⁻¹: 56, 62, 96, 114, 117, 148, 169, 174, 202, 206, 222, 230, 250, 265, 285, 285, 298, 315, 323, 328, 362, 375, 394, 404, 426, 438, 454, 487, 494, 532, 541, 582, 610, 632, 690, 756, 767, 802, 816, 843, 874, 898, 901, 924, 933, 951, 957, 971, 975, 996, 1012, 1024, 1044, 1045, 1052, 1085, 1095, 1108, 1116, 1122, 1131, 1142, 1153, 1174, 1190, 1193, 1199, 1209, 1222, 1228, 1241, 1250, 1264, 1285, 1302, 1320, 1329, 1330, 1334, 1343, 1351, 1359, 1364, 1378, 1380, 1393, 1401, 1408, 1413, 1416, 1421, 1463, 1475, 1482, 1487, 1492, 1497, 1498, 1501, 1503, 1507, 1509, 1518, 1522, 1527, 1529, 1536, 1663, 2888, 2972, 3018, 3023, 3029, 3031, 3033, 3037, 3039, 3040, 3053, 3060, 3072, 3080, 3087, 3089, 3096, 3098, 3102, 3103, 3105, 3108, 3113, 3127, 3131, 3149, 3156, 3494, 3520, 3576
Zero-point energy: 278.6 kcal/mol
Entropy at 298.15 K (vibrations below 60 cm^-1 counted as 60): 570.3 J/(mol K)
Rotational constants (GHz): 0.594, 0.352, 0.286

48
CC[C@@H]1CC[C@](N)(C(C)C)[C@@]2(OC)CCC[C@@H]2N1
C -0.8264 -0.4828 1.5828
H -2.0381 -2.1517 1.0209
C -1.2895 3.2082 0.3333
H 0.2159 1.1243 3.0487
H 3.5796 1.9084 -1.0129
C -0.7915 -3.5429 -0.8068
H 3.4540 -0.7524 -0.7304
H 3.2233 1.2916 0.6024
H -0.6015 3.7836 0.9582
H 0.5578 1.3901 -2.9174
C -2.3209 2.1007 2.2768
H 1.3579 2.7556 0.2820
C 0.4457 0.7984 -0.2362
H 0.2686 -0.3637 -2.7785
H 1.2687 2.4113 -1.4194
N 0.7284 -1.6472 -0.8419
N 0.5784 1.3693 2.1360
H 0.8745 -4.8983 -0.5170
C 1.4610 1.9597 -0.4472
H 1.4714 -2.2717 -1.1290
H -1.0610 0.7403 -3.1904
O -0.5523 0.7764 -1.2544
H -0.8677 3.1219 -0.6627
C 2.8601 1.3407 -0.4247
C 2.6307 -0.0709 -0.9481
H 0.8958 -4.0696 -2.0774
H 0.0020 -0.9342 2.1351
H -1.3603 -3.1228 -1.6397
C -0.3628 0.9090 1.1021
H 0.6629 2.3779 2.1277
H -2.2085 3.7908 0.2616
H 0.3191 -2.8197 0.8745
C 0.2478 -4.5259 -1.3292
H -1.8132 -0.9980 -0.2892
H -2.2933 1.3330 0.2790
H -1.4993 -4.0749 -0.1671
C -0.1537 0.6231 -2.6017
C 1.3471 -0.4785 -0.2349
H 2.4723 -0.0628 -2.0290
H -1.6734 2.6233 2.9831
C -1.3101 -1.4940 0.5407
H -1.6149 -0.3317 2.3180
H -0.2293 -5.3842 -1.7997
H -3.1843 2.7414 2.0983
H 1.6203 -0.6517 0.8152
C -0.2028 -2.3913 -0.0012
C -1.6018 1.8451 0.9503
H -2.6867 1.1972 2.7593

CC[C@@H]1CC[C@@H](N)CS1, C7H15NS

Vibrational wavenumbers, cm⁻¹: 68, 103, 182, 194, 211, 249, 267, 304, 318, 386, 401, 441, 456, 558, 651, 777, 793, 836, 840, 879, 903, 962, 979, 1022, 1049, 1077, 1086, 1099, 1102, 1139, 1173, 1212, 1250, 1256, 1277, 1289, 1313, 1334, 1349, 1380, 1395, 1401, 1422, 1429, 1468, 1480, 1492, 1497, 1506, 1511, 1656, 2976, 3009, 3016, 3023, 3026, 3040, 3042, 3060, 3067, 3074, 3099, 3113, 3124, 3495, 3581
Zero-point energy: 136.0 kcal/mol
Entropy at 298.15 K (vibrations below 60 cm^-1 counted as 60): 407.4 J/(mol K)
Rotational constants (GHz): 2.943, 0.834, 0.692

24
CC[C@@H]1CC[C@@H](N)CS1
H -2.6751 0.4388 -3.0227
C 0.7042 0.0486 0.6778
H 2.9864 1.2646 1.7259
H -1.9349 0.9579 0.4340
H 1.4849 -0.5863 2.5473
C 3.1377 0.2251 1.4334
H 1.9860 -1.5858 1.1963
C -0.3364 0.6919 -1.7687
S 1.1763 -0.0030 -1.0760
H 3.8856 -0.2059 2.0975
H -0.4794 -1.7315 0.6259
H -0.1982 0.6851 -2.8506
H -1.4187 -1.1398 -1.6944
H 0.5813 1.1028 0.9487
C -1.7782 -0.0803 0.1277
H -3.5840 0.0551 -1.7315
C -0.6125 -0.6824 0.9029
N -2.7335 0.5242 -2.0162
H -2.6956 -0.6235 0.3685
C -1.5747 -0.0999 -1.3795
C 1.8305 -0.5508 1.5110
H 3.5418 0.2215 0.4227
H -0.4525 1.7298 -1.4521
H -0.8408 -0.6563 1.9722

CC[C@@H]1CC[C@H](N)CS1, C7H15NS

Vibrational wavenumbers, cm⁻¹: 71, 101, 176, 193, 201, 252, 262, 321, 364, 382, 433, 457, 473, 636, 658, 732, 803, 822, 842, 892, 899, 954, 969, 990, 1052, 1057, 1077, 1107, 1119, 1140, 1156, 1196, 1230, 1263, 1280, 1295, 1319, 1330, 1360, 1376, 1391, 1395, 1421, 1426, 1461, 1483, 1488, 1494, 1506, 1511, 1666, 3005, 3020, 3023, 3026, 3030, 3039, 3044, 3064, 3071, 3094, 3098, 3113, 3125, 3481, 3565
Zero-point energy: 136.2 kcal/mol
Entropy at 298.15 K (vibrations below 60 cm^-1 counted as 60): 405.1 J/(mol K)
Rotational constants (GHz): 2.535, 0.942, 0.799

24
CC[C@@H]1CC[C@H](N)CS1
H 0.2446 2.3669 0.4275
H -0.8864 1.5692 -1.6965
H -2.1552 2.4249 0.2197
H -2.2799 -0.3367 1.0980
H 1.4123 0.5867 1.6644
C 1.6738 -1.5366 -0.0120
H 1.3238 -2.4917 -1.9297
S -0.7001 -0.7415 -1.0885
C 0.8152 -0.2903 -0.1879
N -2.5629 0.6352 1.1604
H -2.4476 0.7488 -1.5899
H 1.1077 -2.2742 0.5625
H 2.8134 -2.9947 -1.1335
H 2.5336 -1.2554 0.6015
C -1.6852 1.4432 0.3197
H -0.5141 2.0758 1.9905
C 2.1570 -2.1463 -1.3203
C -1.4871 0.8853 -1.0928
H -0.0604 -0.3620 1.7687
H 1.3549 0.4300 -0.8127
C -0.3368 1.6432 1.0064
C 0.4758 0.3596 1.1471
H -3.5092 0.6731 0.8026
H 2.7128 -1.4125 -1.9050

CC[C@@H]1CC[C@@H](/N=C\c2ncno2)[C@H]2[C@@H]([N+](=O)[O-])C[C@]12Cl, C13H17ClN4O3

Vibrational wavenumbers, cm⁻¹: 30, 37, 49, 62, 85, 98, 116, 137, 141, 152, 169, 181, 238, 239, 255, 287, 308, 342, 353, 386, 404, 414, 463, 503, 551, 556, 576, 610, 635, 650, 687, 717, 739, 763, 771, 778, 816, 845, 869, 901, 908, 924, 930, 943, 947, 960, 972, 994, 1011, 1016, 1038, 1044, 1067, 1076, 1086, 1126, 1141, 1154, 1174, 1183, 1193, 1214, 1244, 1248, 1268, 1271, 1295, 1310, 1320, 1332, 1344, 1359, 1368, 1375, 1382, 1392, 1396, 1404, 1412, 1419, 1440, 1477, 1484, 1493, 1493, 1501, 1509, 1520, 1586, 1608, 1706, 3015, 3027, 3032, 3041, 3043, 3066, 3071, 3079, 3090, 3090, 3110, 3116, 3118, 3124, 3148, 3174, 3275
Zero-point energy: 191.0 kcal/mol
Entropy at 298.15 K (vibrations below 60 cm^-1 counted as 60): 588.4 J/(mol K)
Rotational constants (GHz): 0.501, 0.212, 0.181

38
CC[C@@H]1CC[C@@H](/N=C\c2ncno2)[C@H]2[C@@H]([N+](=O)[O-])C[C@]12Cl
N -1.4383 4.1980 2.1602
O -1.3099 3.0233 1.4122
C -2.7817 1.1353 0.7795
H -3.0954 4.9598 3.1446
H -1.3093 0.7404 -2.3963
H -1.3029 -1.6102 -1.7063
O -1.0321 0.4802 2.9731
C -2.5071 2.4262 1.4366
C 0.7804 -1.8333 -1.2229
C 2.1841 -1.4745 -1.7170
H 2.9119 -1.9937 -1.0898
H 0.4234 0.8701 -2.1590
C 0.4075 0.0662 0.4162
Cl -0.8693 -2.3547 0.8544
H 1.5620 -2.2236 2.1074
H 1.5800 0.7147 2.2291
N -2.0493 0.4025 0.0473
H -0.2423 -1.3522 -3.0725
N -3.4006 3.0871 2.1117
H 2.1889 -2.9152 -3.3358
C 2.4226 -1.8632 -3.1710
H 3.4642 -1.7041 -3.4449
H 2.3810 -0.4062 -1.5986
N -0.0630 -0.2620 2.9678
H 2.5969 -1.2192 1.0485
H 0.6652 -2.9150 -1.3263
C -2.6838 4.1720 2.5385
H -0.5447 1.8675 -0.2520
C 1.5830 -1.4039 1.3981
C -0.3617 -1.1516 -2.0082
H 1.3068 0.4620 -0.0691
C -0.4778 0.3652 -1.7992
C -0.7041 0.7922 -0.3307
H -3.7885 0.7931 0.9981
C 0.9313 -0.0771 1.8623
H 1.8100 -1.2741 -3.8512
O 0.2032 -1.0766 3.8329
C 0.5594 -1.4456 0.2325

CC[C@H]1CC[C@@H](N[C@@H]2CCCC[C@H]2C[C@H](O)NC)CC1, C17H34N2O

Vibrational wavenumbers, cm⁻¹: 27, 31, 48, 61, 82, 85, 98, 106, 146, 161, 175, 199, 215, 220, 233, 256, 268, 270, 312, 334, 358, 365, 376, 407, 426, 444, 452, 458, 481, 496, 502, 542, 572, 588, 664, 760, 770, 783, 790, 799, 830, 843, 850, 854, 878, 892, 910, 922, 932, 950, 962, 972, 991, 1004, 1018, 1022, 1035, 1055, 1063, 1071, 1076, 1098, 1105, 1110, 1120, 1125, 1128, 1135, 1141, 1158, 1163, 1173, 1182, 1192, 1213, 1224, 1239, 1257, 1266, 1270, 1280, 1298, 1303, 1306, 1322, 1325, 1331, 1347, 1353, 1366, 1370, 1372, 1374, 1377, 1386, 1388, 1389, 1392, 1398, 1401, 1403, 1408, 1417, 1417, 1454, 1474, 1481, 1483, 1487, 1489, 1490, 1492, 1494, 1496, 1497, 1502, 1506, 1507, 1510, 1516, 1527, 1539, 2966, 2974, 2992, 2998, 3005, 3006, 3014, 3016, 3017, 3018, 3019, 3022, 3024, 3027, 3029, 3034, 3038, 3055, 3060, 3064, 3068, 3068, 3074, 3076, 3080, 3084, 3085, 3086, 3106, 3116, 3119, 3437, 3467, 3500
Zero-point energy: 316.2 kcal/mol
Entropy at 298.15 K (vibrations below 60 cm^-1 counted as 60): 623.1 J/(mol K)
Rotational constants (GHz): 0.442, 0.233, 0.171

54
CC[C@H]1CC[C@@H](N[C@@H]2CCCC[C@H]2C[C@H](O)NC)CC1
C 3.4344 2.9143 0.9963
H -2.5180 0.2361 -1.9321
C -1.5286 -0.1745 -1.7250
H 0.2195 -2.2837 -1.2562
H 3.6430 1.9529 2.9048
H -3.6460 -1.9957 2.9490
H 2.9078 3.7751 0.5733
H -1.4348 -1.2361 -3.5820
H 2.0131 -0.5189 -0.3674
H -0.8669 1.1685 1.0566
H -2.2170 -2.7584 -1.0689
C 1.1504 -0.9120 -2.6443
C -2.3254 -2.5428 -2.1363
N -2.1298 -0.6397 2.4784
H -2.5578 -0.3956 1.5924
C 1.1661 1.1724 1.8172
C -2.5609 -1.9759 2.8700
C 3.0499 2.7585 2.4617
O -0.1649 -1.4630 1.4058
C 1.5702 2.4261 2.5969
H -2.1499 -2.2025 3.8537
C -0.4758 0.8835 -2.0421
H -2.2370 -2.7569 2.1770
H -2.0648 -3.4629 -2.6659
C -0.6984 -0.5333 2.3370
C -3.7712 -2.1786 -2.4473
H 3.6350 0.8120 0.5998
H 0.2072 -0.9540 0.6585
C -0.3381 0.9014 1.9784
H 3.2840 3.6676 3.0173
H -0.5787 1.1988 -3.0845
H -3.8865 -1.9081 -3.4982
H -0.6428 1.7743 -1.4326
H -0.7469 1.5360 2.7653
C 0.9514 0.3742 -1.8489
C 0.1108 -1.9736 -2.2994
C -1.3132 -1.4649 -2.5142
H -4.1134 -1.3364 -1.8474
H -4.4367 -3.0166 -2.2442
H -0.2720 -0.7828 3.3149
H 2.1620 -1.2934 -2.4792
H 1.0768 -0.6669 -3.7071
H 1.7247 0.3207 2.2261
C 1.5749 1.3227 0.3471
H 0.2780 -2.8630 -2.9112
H -1.4990 -0.4191 -0.6601
H 3.3168 1.7719 -0.8405
C 3.0584 1.6616 0.2152
H 4.5020 3.1148 0.8962
H 1.3026 2.2922 3.6468
H 0.9897 2.1516 -0.0665
H 0.9749 3.2696 2.2289
N 1.2254 0.1204 -0.4261
H 1.6454 1.1321 -2.2367

CC[C@H]1CC[C@H](N[C@@H]2CCCC[C@@H]2C[C@H](O)NC)CC1, C17H34N2O

Vibrational wavenumbers, cm⁻¹: 20, 39, 53, 58, 83, 98, 118, 129, 140, 175, 187, 195, 212, 228, 236, 256, 260, 290, 295, 311, 353, 369, 389, 392, 402, 446, 469, 482, 512, 514, 540, 588, 597, 649, 670, 754, 773, 784, 800, 809, 828, 837, 848, 876, 878, 897, 901, 914, 925, 933, 942, 955, 976, 996, 1004, 1032, 1036, 1049, 1062, 1077, 1084, 1089, 1102, 1107, 1110, 1121, 1128, 1132, 1142, 1162, 1167, 1176, 1178, 1192, 1198, 1232, 1237, 1262, 1269, 1274, 1286, 1287, 1304, 1308, 1328, 1335, 1344, 1352, 1355, 1359, 1367, 1368, 1375, 1380, 1385, 1387, 1389, 1390, 1401, 1408, 1414, 1415, 1423, 1432, 1451, 1467, 1481, 1486, 1490, 1491, 1496, 1497, 1499, 1501, 1502, 1505, 1508, 1512, 1512, 1524, 1527, 1552, 2948, 2952, 2976, 3007, 3012, 3013, 3014, 3017, 3018, 3025, 3026, 3031, 3033, 3035, 3038, 3048, 3055, 3064, 3068, 3069, 3076, 3077, 3081, 3083, 3083, 3087, 3092, 3095, 3105, 3112, 3136, 3314, 3474, 3505
Zero-point energy: 316.7 kcal/mol
Entropy at 298.15 K (vibrations below 60 cm^-1 counted as 60): 615.7 J/(mol K)
Rotational constants (GHz): 0.454, 0.232, 0.199

54
CC[C@H]1CC[C@H](N[C@@H]2CCCC[C@@H]2C[C@H](O)NC)CC1
C -1.9132 -1.7279 2.1982
C 1.8103 -1.9380 0.9851
C -0.9590 1.7942 -0.7893
H -1.7488 1.0453 -0.8850
H -1.2897 2.4962 -0.0177
O 2.5593 -0.7785 1.2025
H -0.3680 3.5389 -1.9143
C 1.5586 1.7409 -2.4421
C -0.7891 2.5507 -2.1133
H -1.5613 0.7415 1.4998
C -0.6673 -1.1774 1.4862
H 0.5830 1.9489 1.5157
H 3.2799 -3.0145 -0.9993
N 0.4984 1.0148 1.1259
H -0.4359 1.6366 3.5063
C 2.6253 -2.1802 -1.2819
H -2.7646 -1.9030 4.1728
H 2.0166 0.7866 -2.7133
C 0.1496 1.8208 -3.0738
H 0.3576 -0.0029 -4.1658
H 2.3080 -2.3172 -2.3142
H 0.2139 2.4111 -3.9926
H -2.8004 -1.2214 1.8060
C -0.3681 0.4367 -3.4767
H -2.0265 -2.7886 1.9661
H 1.9236 -0.0270 1.2289
H 2.4651 1.4559 -0.4971
H -2.5125 0.8000 -3.4517
H -1.7417 1.1368 -4.9988
H -1.7623 2.7238 -2.5736
C -1.7382 0.4630 -4.1404
C -1.6751 -0.0440 4.0506
C 1.5438 1.8638 -0.9136
H 0.8776 -1.8450 2.8822
H 0.2295 -3.0776 1.8314
H 0.3965 0.1007 -0.7075
C 0.5578 -2.0326 1.8570
H 0.8664 -2.8758 -0.5400
C 0.3502 1.1232 -0.3317
H -0.8258 -1.2777 0.4099
H -0.3916 -0.2240 -2.6068
H 2.1971 2.5224 -2.8562
H 3.2062 -1.2637 -1.2150
H -1.5605 0.0875 5.1272
H 0.4548 0.1365 3.6859
H -1.0253 -2.0953 4.1290
N 1.4521 -2.0566 -0.4261
H 1.4941 2.9166 -0.6154
C -1.8541 -1.5203 3.7095
C -0.5932 0.3247 1.8155
C -0.4814 0.5607 3.3162
H -2.0215 -0.5281 -4.4928
H 2.4788 -2.7608 1.2787
H -2.5792 0.4994 3.7596